## Proton affinities, calculated (gas phase, 298.15 K, from a machine-learned potential, ±2 kJ/mol)

### CC(=O)Oc1coc(CN)n1

| ion formed | atom | proton affinity (kJ/mol) |
| --- | --- | --- |
| CC(=O)Oc1coc(CN)[nH+]1 | N | 923 |
| CC(=O)Oc1coc(C[NH3+])n1 | N | 905 |
| CC(=[OH+])Oc1coc(CN)n1 | O | 858 |

### CC(=O)Nc1nc([N+](=O)[O-])cs1

| ion formed | atom | proton affinity (kJ/mol) |
| --- | --- | --- |
| CC(=O)Nc1[nH+]c([N+](=O)[O-])cs1 | N | 875 |
| CC(=[OH+])Nc1nc([N+](=O)[O-])cs1 | O | 853 |

### C=C=Cc1ccncc1

| ion formed | atom | proton affinity (kJ/mol) |
| --- | --- | --- |
| C=C=Cc1cc[nH+]cc1 | N | 957 |

### 2-hydroxyfuran (Oc1ccco1)

| ion formed | atom | proton affinity (kJ/mol) |
| --- | --- | --- |
| [OH2+]c1ccco1 | O | 698 |